Reaction enthalpies from bond strengths, computed (gas phase, 298.15 K, bond dissociation enthalpies in kJ/mol, ±2 kJ/mol):

CC(=O)Oc1cccc(CCC(C)C)c1 + N -> CC(=O)Oc1cccc(CN)c1 + CC(C)C; broken C-C in CC(=O)Oc1cccc(CCC(C)C)c1 325.4, N-H in N 448.6; formed C-N in CC(=O)Oc1cccc(CN)c1 307.2, C-H in CC(C)C 425.8; ΔH 774.0 - 733.0 = 41.0 kJ/mol

CC(C)CC(=O)C=CCCl + S -> CC(C)S + CC(=O)C=CCCl; broken C-C in CC(C)CC(=O)C=CCCl 343.3, S-H in S 380.5; formed C-S in CC(C)S 308.3, C-H in CC(=O)C=CCCl 400.7; ΔH 723.8 - 709.0 = 14.8 kJ/mol